Effects of one substituent (computed, gas phase, 298.15 K, from a machine-learned potential, ±0.6 kcal/mol)

Bond dissociation enthalpy

substituent  molecule                       product                                 bond dissociation enthalpy (kcal/mol)
ethynyl      C#CCNC(=O)NCC(C)(C)C           C#C[CH]NC(=O)NCC(C)(C)C + [H]           81.8
carboxy      CC(C)(C)CNC(=O)NCC(=O)O        CC(C)(C)CNC(=O)N[CH]C(=O)O + [H]        82.3
nitro        CC(C)(C)CNC(=O)NC[N+](=O)[O-]  CC(C)(C)CNC(=O)N[CH][N+](=O)[O-] + [H]  87.4
methylthio   CSCNC(=O)NCC(C)(C)C            CS[CH]NC(=O)NCC(C)(C)C + [H]            91.8
chloro       CC(C)(C)CNC(=O)NCCl            CC(C)(C)CNC(=O)N[CH]Cl + [H]            95.6
bromo        CC(C)(C)CNC(=O)NCBr            CC(C)(C)CNC(=O)N[CH]Br + [H]            97.1
acetoxy      CC(=O)OCNC(=O)NCC(C)(C)C       CC(=O)O[CH]NC(=O)NCC(C)(C)C + [H]       98.6
fluoro       CC(C)(C)CNC(=O)NCF             CC(C)(C)CNC(=O)N[CH]F + [H]             99.6

Proton affinity

substituent     molecule                  product                       proton affinity (kcal/mol)
methylsulfonyl  CS(=O)(=O)NC(=O)Nc1ccco1  CS(=O)(=O)NC(=[OH+])Nc1ccco1  207.5
carboxy         O=C(O)NC(=O)Nc1ccco1      O=C(O)NC(=[OH+])Nc1ccco1      208.8
hydroxy         O=C(NO)Nc1ccco1           ONC(=[OH+])Nc1ccco1           208.9
mercapto        O=C(NS)Nc1ccco1           [OH+]=C(NS)Nc1ccco1           211.0
H               NC(=O)Nc1ccco1            NC(=[OH+])Nc1ccco1            211.1
propargyl       C#CCNC(=O)Nc1ccco1        C#CCNC(=[OH+])Nc1ccco1        216.8
2-thienyl       O=C(Nc1ccco1)Nc1cccs1     [OH+]=C(Nc1ccco1)Nc1cccs1     217.4
phenyl          O=C(Nc1ccccc1)Nc1ccco1    [OH+]=C(Nc1ccccc1)Nc1ccco1    218.6

substituent      molecule                   product                        proton affinity (kcal/mol)
methoxycarbonyl  COC(=O)c1ccncc1C(F)(F)F    COC(=O)c1cc[nH+]cc1C(F)(F)F    212.9
ethynyl          C#Cc1ccncc1C(F)(F)F        C#Cc1cc[nH+]cc1C(F)(F)F        214.7
hydroxy          Oc1ccncc1C(F)(F)F          Oc1cc[nH+]cc1C(F)(F)F          217.8
vinyl            C=Cc1ccncc1C(F)(F)F        C=Cc1cc[nH+]cc1C(F)(F)F        218.5
ethyl            CCc1ccncc1C(F)(F)F         CCc1cc[nH+]cc1C(F)(F)F         219.0
isopropyl        CC(C)c1ccncc1C(F)(F)F      CC(C)c1cc[nH+]cc1C(F)(F)F      219.9
tert-butyl       CC(C)(C)c1ccncc1C(F)(F)F   CC(C)(C)c1cc[nH+]cc1C(F)(F)F   220.5
benzyl           FC(F)(F)c1cnccc1Cc1ccccc1  FC(F)(F)c1c[nH+]ccc1Cc1ccccc1  220.9